# Geometry and vibrations of C=C[C@H]1C[C@@H](C(=O)OC)C(=O)O1, C8H10O4, computed (gas phase, Å, at the energy minimum)

Frequencies (harmonic, cm-1): 39, 52, 77, 105, 108, 154, 214, 223, 267, 314, 346, 359, 454, 511, 542, 652, 666, 700, 728, 797, 853, 902, 955, 964, 984, 1014, 1024, 1049, 1074, 1112, 1173, 1186, 1194, 1213, 1222, 1234, 1291, 1307, 1318, 1355, 1368, 1400, 1473, 1481, 1497, 1503, 1507, 1701, 1798, 1850, 3050, 3070, 3075, 3085, 3142, 3149, 3155, 3168, 3188, 3245
Zero-point energy: 109.6 kcal/mol
Entropy at 298.15 K (vibrations below 60 cm^-1 counted as 60): 453.8 J/(mol K)
Rotational constants (GHz): 2.277, 0.506, 0.450

22
C8H10O4
H 4.1441 -1.5395 0.5026
H -4.1155 0.4301 -1.7646
C 3.6831 -1.2914 1.4546
H -3.8282 2.0241 -2.6534
C 1.7279 -0.5196 0.4563
C -0.4464 -0.2460 -0.8471
H 0.1627 0.4858 -1.3773
O 2.3678 0.2081 -0.2576
C -2.3034 1.4100 -1.3372
C -1.7633 0.3883 -0.4004
H -1.6670 2.2686 -1.5169
H 3.9845 -0.2910 1.7517
H -0.0958 -1.5439 0.8751
O -1.4483 1.0258 0.8599
O 2.2548 -1.3611 1.3459
C -3.4768 1.2833 -1.9512
H 3.9502 -2.0161 2.2140
H -0.6097 -1.1050 -1.4922
O 0.1100 0.8488 2.4583
C 0.2210 -0.5811 0.4733
H -2.5189 -0.3749 -0.2017
C -0.3327 0.4965 1.4077